Computed positions (bohr), relaxed molecules. Atoms in no particular order

14
C4H6FNO2
N -1.794 3.272 -1.675
O 1.629 2.314 1.834
H -0.568 3.940 -0.358
O -3.528 0.006 -3.692
H 4.806 -1.443 2.516
H -2.860 4.367 -2.793
C 2.812 -1.823 2.836
H -3.476 -1.807 -3.781
C -1.887 0.776 -1.917
H -0.640 -2.883 -0.803
C -0.459 -0.878 -0.503
H 2.382 -1.588 4.834
C 1.262 0.055 1.333
F 2.320 -4.304 2.170

Bonds of each atom but hydrogen, with their lengths:
N1: H3 1.919, H6 1.893, C9 2.509
O2: C13 2.343
O4: H8 1.816, C9 2.537
C7: H5 2.055, H12 2.057, C13 2.862, F14 2.616
C9: N1 2.509, O4 2.537, C11 2.603
C11: C9 2.603, H10 2.035, C13 2.684
C13: O2 2.343, C7 2.862, C11 2.684
F14: C7 2.616

Double bonds: O2=C13, C9=C11

C9=C11 E: O4 and C13 on opposite sides

SMILES: N/C(O)=C\C(=O)CF

Atoms in the order of the SMILES: N1, C9, O4, C11, C13, O2, C7, F14


23
C10H12O
H 1.021 2.104 -5.666
C -0.348 2.273 -1.972
H -3.136 0.891 0.573
C -0.200 2.474 2.752
C -1.069 1.002 0.463
H -2.826 -5.267 5.973
H 2.027 -1.583 0.823
C -2.017 -4.250 4.445
C -1.081 -3.100 2.715
H -0.775 1.672 4.546
C 0.818 -1.780 -4.095
H 3.093 4.384 4.451
H -2.590 -3.044 -2.258
C 2.060 4.059 2.717
O -0.414 5.159 2.644
H 2.829 -2.257 -4.053
H 0.105 -2.487 -5.897
H -0.570 4.306 -2.026
C -0.025 -1.707 0.572
C 0.515 1.038 -3.994
H 0.015 -5.047 -1.770
H 3.122 4.236 0.977
C -0.554 -3.073 -1.924

Bonds of each atom but hydrogen, with their lengths:
C2: C5 2.840, H18 2.046, C20 2.522
C4: C5 2.857, H10 2.048, C14 2.761, O15 2.696
C5: C2 2.840, H3 2.073, C4 2.857, C19 2.905
C8: H6 2.006, C9 2.278
C9: C8 2.278, C19 2.766
C11: H16 2.067, H17 2.063, C20 2.836, C23 2.875
C14: C4 2.761, H12 2.044, O15 2.709, H22 2.046
O15: C4 2.696, C14 2.709
C19: C5 2.905, H7 2.071, C9 2.766, C23 2.894
C20: H1 2.046, C2 2.522, C11 2.836
C23: C11 2.875, H13 2.063, C19 2.894, H21 2.060

Double bond: C2=C20
Triple bond: C8#C9

SMILES: C#C[C@H]1CCC=C[C@@H]1[C@H]1CO1

Atoms in the order of the SMILES: C8, C9, C19, C23, C11, C20, C2, C5, C4, C14, O15


13
C4H7NS
C -1.311 -1.556 -2.569
H 0.714 3.472 6.549
N 1.349 0.562 0.586
C -1.181 -0.289 -0.042
H -2.485 1.323 -0.011
H 3.514 2.348 3.212
H -3.174 -2.205 -3.119
H -1.859 -1.595 1.420
C 0.646 -1.912 -4.105
H 0.402 -2.844 -5.905
H 2.512 -1.272 -3.585
S -0.782 2.286 4.897
C 1.653 1.682 2.673

Bonds of each atom but hydrogen, with their lengths:
C1: C4 2.830, H7 2.048, C9 2.513
N3: C4 2.742, C13 2.388
C4: C1 2.830, N3 2.742, H5 2.074, H8 2.074
C9: C1 2.513, H10 2.042, H11 2.040
S12: H2 2.525, C13 3.353
C13: N3 2.388, H6 2.049, S12 3.353

Double bonds: C1=C9, N3=C13

N3=C13 Z: C4 and S12 on the same side

SMILES: C=CC/N=C\S

Atoms in the order of the SMILES: C9, C1, C4, N3, C13, S12